# Conformers of C=CC/C(O)=C\c1ccncc1 (computed, gas phase, atoms numbered as in the SMILES, hydrogens last, ±0.1 kcal/mol)

{"conformer": "1", "shape": "C1-C2-C3-C4 131°; C2-C3-C4-O5 74°; C3-C4-O5-H18 -176°; C4-C6-C7-C8 38°", "energy_above_the_lowest_kcal_per_mol": 0.00}
{"conformer": "2", "shape": "C1-C2-C3-C4 7°; C2-C3-C4-O5 82°; C3-C4-O5-H18 -178°; C4-C6-C7-C8 -148°", "energy_above_the_lowest_kcal_per_mol": 0.06}
{"conformer": "3", "shape": "C1-C2-C3-C4 11°; C2-C3-C4-O5 73°; C3-C4-O5-H18 -12°; C4-C6-C7-C8 38°", "energy_above_the_lowest_kcal_per_mol": 0.55}
{"conformer": "4", "shape": "C1-C2-C3-C4 -111°; C2-C3-C4-O5 60°; C3-C4-O5-H18 -17°; C4-C6-C7-C8 46°", "energy_above_the_lowest_kcal_per_mol": 0.64}
{"conformer": "5", "shape": "C1-C2-C3-C4 120°; C2-C3-C4-O5 -76°; C3-C4-O5-H18 177°; C4-C6-C7-C8 144°", "energy_above_the_lowest_kcal_per_mol": 0.86}